Calculated isomers (isolated molecules, 298.15 K):

C2H4O4 (±0.013 eV)

| isomer | relative enthalpy (eV) |
| --- | --- |
| O=C(O)OCO | 0.000 |
| O=C(CO)OO | 3.050 |
| O[C@H]1COOO1 | 5.824 |

C13H15NO4S (±0.013 eV)

| isomer | relative enthalpy (eV) |
| --- | --- |
| CS(=O)(=O)c1cccc(N[C@H]2C[C@@H]3C[C@@]32C(=O)O)c1 | 0.000 |
| CS(=O)(=O)c1cccc(N[C@H]2C[C@H]3C[C@]32C(=O)O)c1 | 0.046 |

C7H8N2O2 (±0.009 eV)

| isomer | relative enthalpy (eV) |
| --- | --- |
| N#C[C@H]1CC[C@@H](C(N)=O)C1=O | 0.000 |
| N#C[C@H]1CC[C@H](C(N)=O)C1=O | 0.000 |

C12H20O2 (±0.03 eV)

| isomer | relative enthalpy (eV) |
| --- | --- |
| CCOC(=O)[C@H]1CCC[C@H]2CCC[C@@H]21 | 0.000 |
| COC(=O)[C@H]1CC[C@@H]2CCCCC[C@@H]21 | 0.274 |
| COC(=O)[C@H]1CCC=C[C@@H]1C(C)(C)C | 0.643 |
| COC(=O)[C@H]1C=CCC[C@@H]1C(C)(C)C | 0.699 |
| CC(C)(C)[C@H]1COC(=O)[C@@H]1C1CCC1 | 0.957 |
| C1C[C@H]2CCO[C@H]3CCOCC[C@]23C1 | 1.345 |
| C=CCCC(=O)O[C@H](C)CC1CCC1 | 1.600 |
| CC(C)(C)[C@H](O)/C=C/C(=O)C1CCC1 | 1.929 |

C14H18FNO4S (±0.013 eV)

| isomer | relative enthalpy (eV) |
| --- | --- |
| CCO[C@](O)(CC)[C@](C=O)(C[C@@H](O)C#CF)c1cscn1 | 0.000 |
| CCO[C@](O)(CC)[C@@](C=O)(C[C@H](O)C#CF)c1cscn1 | 0.004 |
| CCO[C@](O)(CC)[C@](C=O)(C[C@H](O)C#CF)c1cscn1 | 0.010 |
| CCO[C@](O)(CC)[C@@](C=O)(C[C@@H](O)C#CF)c1cscn1 | 0.081 |

C15H16 (±0.011 eV)

| isomer | relative enthalpy (eV) |
| --- | --- |
| C#CC/C(=C\Cc1ccccc1)C1CC1 | 0.000 |
| C#CC/C(=C/Cc1ccccc1)C1CC1 | 0.016 |

C6H9N3O (±0.02 eV)

| isomer | relative enthalpy (eV) |
| --- | --- |
| CN(C)c1ccc(O)nn1 | 0.000 |
| NCc1ccc(CO)nn1 | 0.109 |
| COc1ccc(CN)nn1 | 0.227 |

C5H8F2O2 (±0.018 eV)

| isomer | relative enthalpy (eV) |
| --- | --- |
| CC(=O)O[C@H](C)C(F)F | 0.000 |
| CC(=O)OCCC(F)F | 0.043 |
| CC(=O)OC(CF)CF | 0.490 |
| O=C[C@H](CCO)C(F)F | 0.920 |
| CO/C=C/[C@H](O)C(F)F | 1.613 |